Isomers (computed, gas phase, 298.15 K)

C13H16FNO (±0.3 kcal/mol)

isomer: enthalpy above the lowest of these (kcal/mol)
- C=C[C@@H](CF)N/C=C\c1ccc(OC)cc1: 0.0
- C=C[C@@H](CF)N/C=C/c1ccc(OC)cc1: 0.3

C7H8N2O2 (±0.5 kcal/mol)

- C=Cc1cc(C(=O)OC)n[nH]1: 0.0
- NCc1cccc([N+](=O)[O-])c1: 42.4

C12H13Cl (±0.2 kcal/mol)

- C[C@@H]1C[C@H]1/C=C/c1ccc(Cl)cc1: 0.0
- C[C@@H]1C[C@H]1/C=C\c1ccc(Cl)cc1: 1.6
- C[C@@H]1C[C@@H]1/C=C/c1ccc(Cl)cc1: 1.8
- C[C@@H]1C[C@@H]1/C=C\c1ccc(Cl)cc1: 2.5

C7H13OP (±0.4 kcal/mol)

- CC(=O)/C(C)=C/P(C)C: 0.0
- C/C=C/C(=O)CP(C)C: 1.1
- CC(=O)CC[P@@H]C1CC1: 17.0
- CP(C)CC#CCCO: 29.7
- CC#C[C@@H](O)CP(C)C: 30.4

C7H3N5 (±0.5 kcal/mol)

- N#Cc1cc2cnnnc2cn1: 0.0
- C#Cc1cc2ncnnc2nn1: 43.4

C9H15FO (±0.2 kcal/mol)

- C=C(CF)CO/C=C/C(C)C: 0.0
- C=C(CF)CO/C=C\C(C)C: 0.5